## Calculated enthalpies of homolysis (isolated molecules, 298.15 K, some bonds left out, machine-learned potential, ±0.5 kcal/mol)

### [N-]=[N+]=CCC(O)CO

bond: radicals formed | enthalpy of homolysis (kcal/mol)
C-C: [CH]=[N+]=[N-] + [CH2]C(O)CO | 87.1
C-C: [CH2]C=[N+]=[N-] + O[CH]CO | 68.7
C-O: [N-]=[N+]=CC[CH]CO + hydroxyl radical, [OH] | 98.4
C-C: [N-]=[N+]=CC[CH]O + [CH2]O | 85.2
C-O: [CH2]C(O)CC=[N+]=[N-] + hydroxyl radical, [OH] | 96.6
C-H: [N-]=[N+]=[C]CC(O)CO + hydrogen atom, [H] | 96.1
C-H: [N-]=[N+]=C[CH]C(O)CO + hydrogen atom, [H] | 75.6
C-H: [N-]=[N+]=CC[C](O)CO + hydrogen atom, [H] | 95.0
O-H: [N-]=[N+]=CCC([O])CO + hydrogen atom, [H] | 107.5
C-H: [N-]=[N+]=CCC(O)[CH]O + hydrogen atom, [H] | 95.4
O-H: [N-]=[N+]=CCC(O)C[O] + hydrogen atom, [H] | 105.5

### OCC=COO

C-O: hydroxyl radical, [OH] + [CH2]C=COO | 79.0
C-C: [CH2]O + [CH]=COO | 100.1
C-O: [CH]=CCO + [O]O | 82.7
O-O: [O]C=CCO + hydroxyl radical, [OH] | 20.3
O-H: [O]CC=COO + hydrogen atom, [H] | 106.0
C-H: O[CH]C=COO + hydrogen atom, [H] | 81.4
C-H: OC[C]=COO + hydrogen atom, [H] | 111.0
O-H: [O]OC=CCO + hydrogen atom, [H] | 87.2

### COOC=CCCN

C-O: methyl radical, [CH3] + NCCC=CO[O] | 67.8
O-O: methoxy radical, C[O] + NCCC=C[O] | 12.9
C-O: CO[O] + [CH]=CCCN | 81.2
C-C: [CH]=COOC + [CH2]CN | 103.6
C-C: [CH2]C=COOC + [CH2]N | 67.3
C-N: [CH2]CC=COOC + amino radical, [NH2] | 86.5
C-H: COOC=[C]CCN + hydrogen atom, [H] | 110.6
C-H: COOC=C[CH]CN + hydrogen atom, [H] | 86.0
C-H: COOC=CC[CH]N + hydrogen atom, [H] | 91.9
N-H: COOC=CCC[NH] + hydrogen atom, [H] | 100.4